**Conformers (calculated, isolated molecules, atoms numbered as in the SMILES, hydrogens last, machine-learned potential, ±0.4 kJ/mol)**

N#CN1CC[C@H]2CC[C@H](O)[C@@]2(OC(F)(F)F)CC1:

conformer	shape	energy above the lowest (kJ/mol)
1	C8-C9-O10-H29 -177°; C9-C11-O12-C13 76°; C11-O12-C13-F14 -45°	0.0
2	C8-C9-O10-H29 -62°; C9-C11-O12-C13 167°; C11-O12-C13-F14 -69°	2.2
3	C8-C9-O10-H29 -180°; C9-C11-O12-C13 55°; C11-O12-C13-F14 160°	5.3
4	C8-C9-O10-H29 -61°; C9-C11-O12-C13 -153°; C11-O12-C13-F14 -160°	11.5
5	C8-C9-O10-H29 180°; C9-C11-O12-C13 65°; C11-O12-C13-F14 -175°	12.3

N#CN1CC[C@H]2CC[C@@H](O)[C@]2(OC(F)(F)F)CC1:

conformer	shape	energy above the lowest (kJ/mol)
1	C8-C9-O10-H29 42°; C9-C11-O12-C13 -63°; C11-O12-C13-F14 82°	0.0
2	C8-C9-O10-H29 -45°; C9-C11-O12-C13 -63°; C11-O12-C13-F14 89°	6.4
3	C8-C9-O10-H29 -166°; C9-C11-O12-C13 -62°; C11-O12-C13-F14 -33°	7.0
4	C8-C9-O10-H29 -44°; C9-C11-O12-C13 -58°; C11-O12-C13-F14 -39°	10.6
5	C8-C9-O10-H29 -44°; C9-C11-O12-C13 -58°; C11-O12-C13-F14 -158°	14.7

N#CN1CC[C@H]2CNCC[C@H]2[C@@H](C(F)F)CC1:

conformer	shape	energy above the lowest (kJ/mol)
1	C11-C12-C13-F14 71°	0.0
2	C11-C12-C13-F14 -53°	1.0
3	C11-C12-C13-F14 171°; C5 on C6 equatorial; C12 on C11 axial	2.9
4	C11-C12-C13-F14 70°	4.8
5	C11-C12-C13-F14 -173°	5.4

N#CN1CC[C@H]2CNCC[C@@H]2[C@H](C(F)F)CC1:

conformer	shape	energy above the lowest (kJ/mol)
1	C11-C12-C13-F14 167°; C5 on C6 equatorial; C12 on C11 equatorial	0.0
2	C11-C12-C13-F14 -83°; C5 on C6 equatorial; C12 on C11 equatorial	3.1
3	C11-C12-C13-F14 45°; C5 on C6 equatorial; C12 on C11 equatorial	10.3
4	C11-C12-C13-F14 44°; C5 on C6 equatorial; C12 on C11 equatorial	11.5
5	C11-C12-C13-F14 169°	20.4